Electron affinities of radicals, computed (isolated molecules, 298.15 K, ±1.7 kJ/mol)

| radical | anion | electron affinity (kJ/mol) |
| --- | --- | --- |
| NC(=O)[C](O)S | NC(=O)[C-](O)S | 140 |
| COC(=O)[C](O)S | COC(=O)[C-](O)S | 145 |
| N#C[C](O)S | N#C[C-](O)S | 168 |
| O=C[C](O)S | O=C[C-](O)S | 173 |
| C[Si](C)(C)C(O)[S] | C[Si](C)(C)C(O)[S-] | 226 |
| CCC(O)[S] | CCC(O)[S-] | 239 |
| NC(O)[S] | NC(O)[S-] | 245 |
| CN(C)C(O)[S] | CN(C)C(O)[S-] | 250 |
| COC(O)[S] | COC(O)[S-] | 260 |
| COC(=O)C(O)[S] | COC(=O)C(O)[S-] | 263 |
| NC(=O)C(O)[S] | NC(=O)C(O)[S-] | 270 |
| OC(O)[S] | OC(O)[S-] | 271 |
| OC(F)[S] | OC(F)[S-] | 280 |
| O=CC(O)[S] | O=CC(O)[S-] | 284 |
| N#CC(O)[S] | N#CC(O)[S-] | 310 |
| [O]C(F)S | [O-]C(F)S | 317 |
| [NH]C(=O)C(O)S | [NH-]C(=O)C(O)S | 338 |